## Proton affinities, calculated (isolated molecules, 298.15 K, machine-learned potential, ±2 kJ/mol)

### CC(=O)NCC#CCCl

ion formed: atom; proton affinity (kJ/mol)
CC(=[OH+])NCC#CCCl: O; 885.9

### CC(=O)Nc1coc(C#N)n1

CC(=[OH+])Nc1coc(C#N)n1: O; 855.5
CC(=O)Nc1coc(C#N)[nH+]1: N; 841.9
CC(=O)Nc1coc(C#[NH+])n1: N; 769.9

### CC(C)CC=O

CC(C)CC=[OH+]: O; 793.3